**Computed conformers (isolated molecules, atoms numbered as in the SMILES, hydrogens last, machine-learned potential, ±0.1 kcal/mol)**

O=C(O)[C@H]1CC[C@@H](C(=O)c2cccnn2)C1:

{"conformer": "1", "shape": "O1-C2-O3-H17 1°; O1-C2-C4-C5 -106°; C6-C7-C8-O9 2°; C7-C8-C10-C11 -166°", "energy_above_the_lowest_kcal_per_mol": 0.00}
{"conformer": "2", "shape": "O1-C2-O3-H17 -4°; O1-C2-C4-C5 -7°; C6-C7-C8-O9 109°; C7-C8-C10-C11 171°", "energy_above_the_lowest_kcal_per_mol": 0.43}
{"conformer": "3", "shape": "O1-C2-O3-H17 1°; O1-C2-C4-C5 -91°; C6-C7-C8-O9 8°; C7-C8-C10-C11 -173°", "energy_above_the_lowest_kcal_per_mol": 0.79}
{"conformer": "4", "shape": "O1-C2-O3-H17 1°; O1-C2-C4-C5 -115°; C6-C7-C8-O9 -4°; C7-C8-C10-C11 -161°", "energy_above_the_lowest_kcal_per_mol": 0.92}
{"conformer": "5", "shape": "O1-C2-O3-H17 -10°; O1-C2-C4-C5 10°; C6-C7-C8-O9 -111°; C7-C8-C10-C11 -179°", "energy_above_the_lowest_kcal_per_mol": 1.29}

FC(F)[C@H]1C[C@H](OCc2ccoc2)C[C@H]2CNC[C@H]2C1:

{"conformer": "1", "shape": "F1-C2-C4-C5 -59°; C5-C6-O7-C8 71°; C6-O7-C8-C9 64°; O7-C8-C9-C10 58°", "energy_above_the_lowest_kcal_per_mol": 0.00}
{"conformer": "2", "shape": "F1-C2-C4-C5 175°; C5-C6-O7-C8 164°; C6-O7-C8-C9 -64°; O7-C8-C9-C10 -56°", "energy_above_the_lowest_kcal_per_mol": 0.24}
{"conformer": "3", "shape": "F1-C2-C4-C5 -68°; C5-C6-O7-C8 88°; C6-O7-C8-C9 -76°; O7-C8-C9-C10 -56°", "energy_above_the_lowest_kcal_per_mol": 0.30}
{"conformer": "4", "shape": "F1-C2-C4-C5 58°; C5-C6-O7-C8 163°; C6-O7-C8-C9 -179°; O7-C8-C9-C10 -61°", "energy_above_the_lowest_kcal_per_mol": 0.83}
{"conformer": "5", "shape": "F1-C2-C4-C5 175°; C5-C6-O7-C8 103°; C6-O7-C8-C9 -67°; O7-C8-C9-C10 -62°", "energy_above_the_lowest_kcal_per_mol": 0.92}

FC(F)[C@H]1C[C@@H](OCc2ccoc2)C[C@H]2CNC[C@H]2C1:

{"conformer": "1", "shape": "F1-C2-C4-C5 173°; C5-C6-O7-C8 -151°; C6-O7-C8-C9 71°; O7-C8-C9-C10 54°", "energy_above_the_lowest_kcal_per_mol": 0.00}
{"conformer": "2", "shape": "F1-C2-C4-C5 -60°; C5-C6-O7-C8 -79°; C6-O7-C8-C9 -67°; O7-C8-C9-C10 -56°", "energy_above_the_lowest_kcal_per_mol": 0.37}
{"conformer": "3", "shape": "F1-C2-C4-C5 57°; C5-C6-O7-C8 -83°; C6-O7-C8-C9 -68°; O7-C8-C9-C10 -53°", "energy_above_the_lowest_kcal_per_mol": 0.40}
{"conformer": "4", "shape": "F1-C2-C4-C5 58°; C5-C6-O7-C8 -132°; C6-O7-C8-C9 -66°; O7-C8-C9-C10 -66°", "energy_above_the_lowest_kcal_per_mol": 1.12}
{"conformer": "5", "shape": "F1-C2-C4-C5 58°; C5-C6-O7-C8 -153°; C6-O7-C8-C9 77°; O7-C8-C9-C10 -162°", "energy_above_the_lowest_kcal_per_mol": 1.23}

O=S(=O)(N[C@H]1CC[C@H]2CCCCC[C@H]2C1)c1ccc2c(c1)CCO2:

{"conformer": "1", "shape": "O1-S2-N4-C5 -33°; S2-N4-C5-C6 88°; O1-S2-C16-C17 -179°; N4 on C5 equatorial; C9 on C8 axial; C13 on C14 equatorial", "energy_above_the_lowest_kcal_per_mol": 0.00}
{"conformer": "2", "shape": "O1-S2-N4-C5 165°; S2-N4-C5-C6 147°; O1-S2-C16-C17 44°; N4 on C5 equatorial; C9 on C8 axial; C13 on C14 equatorial", "energy_above_the_lowest_kcal_per_mol": 1.47}
{"conformer": "3", "shape": "O1-S2-N4-C5 -177°; S2-N4-C5-C6 149°; O1-S2-C16-C17 -152°", "energy_above_the_lowest_kcal_per_mol": 1.58}
{"conformer": "4", "shape": "O1-S2-N4-C5 -176°; S2-N4-C5-C6 95°; O1-S2-C16-C17 -155°", "energy_above_the_lowest_kcal_per_mol": 1.65}
{"conformer": "5", "shape": "O1-S2-N4-C5 162°; S2-N4-C5-C6 147°; O1-S2-C16-C17 39°", "energy_above_the_lowest_kcal_per_mol": 2.79}

O=S(=O)(N[C@H]1CC[C@H]2CCCCC[C@@H]2C1)c1ccc2c(c1)CCO2:

{"conformer": "1", "shape": "O1-S2-N4-C5 -174°; S2-N4-C5-C6 104°; O1-S2-C16-C17 32°; N4 on C5 axial; C9 on C8 equatorial; C13 on C14 equatorial", "energy_above_the_lowest_kcal_per_mol": 0.00}
{"conformer": "2", "shape": "O1-S2-N4-C5 -175°; S2-N4-C5-C6 100°; O1-S2-C16-C17 -152°; N4 on C5 axial; C9 on C8 equatorial; C13 on C14 equatorial", "energy_above_the_lowest_kcal_per_mol": 2.44}
{"conformer": "3", "shape": "O1-S2-N4-C5 -59°; S2-N4-C5-C6 82°; O1-S2-C16-C17 -163°; N4 on C5 axial; C9 on C8 equatorial; C13 on C14 equatorial", "energy_above_the_lowest_kcal_per_mol": 2.72}
{"conformer": "4", "shape": "O1-S2-N4-C5 -31°; S2-N4-C5-C6 88°; O1-S2-C16-C17 6°; N4 on C5 axial; C9 on C8 equatorial; C13 on C14 equatorial", "energy_above_the_lowest_kcal_per_mol": 3.14}

O=S(=O)(N[C@H]1CC[C@@H]2CCCCC[C@H]2C1)c1ccc2c(c1)CCO2:

{"conformer": "1", "shape": "O1-S2-N4-C5 172°; S2-N4-C5-C6 137°; O1-S2-C16-C17 154°; N4 on C5 equatorial; C9 on C8 equatorial; C13 on C14 equatorial", "energy_above_the_lowest_kcal_per_mol": 0.00}
{"conformer": "2", "shape": "O1-S2-N4-C5 54°; S2-N4-C5-C6 99°; O1-S2-C16-C17 -18°; N4 on C5 equatorial; C9 on C8 equatorial; C13 on C14 equatorial", "energy_above_the_lowest_kcal_per_mol": 0.39}
{"conformer": "3", "shape": "O1-S2-N4-C5 165°; S2-N4-C5-C6 150°; O1-S2-C16-C17 45°; N4 on C5 equatorial; C9 on C8 equatorial; C13 on C14 equatorial", "energy_above_the_lowest_kcal_per_mol": 0.88}
{"conformer": "4", "shape": "O1-S2-N4-C5 -24°; S2-N4-C5-C6 170°; O1-S2-C16-C17 172°; N4 on C5 equatorial; C9 on C8 equatorial; C13 on C14 equatorial", "energy_above_the_lowest_kcal_per_mol": 0.97}
{"conformer": "5", "shape": "O1-S2-N4-C5 60°; S2-N4-C5-C6 -46°; O1-S2-C16-C17 170°; N4 on C5 equatorial; C9 on C8 equatorial; C13 on C14 equatorial", "energy_above_the_lowest_kcal_per_mol": 2.94}